Proton affinities of CS(=O)(=O)C1CC(C(F)(F)F)C(=O)O1, computed (gas phase, 298.15 K, machine-learned potential, ±2 kJ/mol)

ion formed: atom | proton affinity (kJ/mol)
- CS(=O)(=O)C1CC(C(F)(F)F)C(=[OH+])O1: O | 783.3
- CS(=O)(=[OH+])C1CC(C(F)(F)F)C(=O)O1: O | 758.8
- CS(=O)(=O)C1CC(C(F)(F)F)C(=O)[OH+]1: O | 714.3